Calculated isomers (isolated molecules, 298.15 K)

**C12H13F (±2 kJ/mol)**

isomer	relative enthalpy (kJ/mol)
C/C=C/[C@H]1C[C@@H]1c1ccc(F)cc1	25.5
Cc1ccc(/C=C/[C@H]2C[C@H]2F)cc1	30.3
C=CC/C=C(/C)c1ccc(F)cc1	0.0
CC#C[C@H](F)CCc1ccccc1	50.6

**C14H21N5O4S (±4 kJ/mol)**

isomer	relative enthalpy (kJ/mol)
CNS(=O)(=O)c1nc(COc2coc(N(C)CN)c2)ccc1CN	233.4
NS(=O)(=O)c1cccc(NC(=O)N[C@H]2CNCC[C@H]3OCN[C@H]32)c1	28.2
Nc1ccc(NC(=O)COC(=O)[C@H]2SCN[C@H]2NCCCO)cn1	0.0
CS[C@H]1C[C@H](Nc2nnn[nH]2)[C@@]2(C(=O)O)COC[C@@H]3[C@H](O)CC[C@@]132	121.9
CO[C@]12CN[C@@](CN)(S(=O)(=O)CNC(=O)c3ccnnc3)C[C@H]1C2	279.1
CN(c1c(N(C#N)S(=O)(=O)C2CCOCC2)n[nH]c1CO)C1CC1	344.0

**C16H22BrNO4S2 (±1.4 kJ/mol)**

isomer	relative enthalpy (kJ/mol)
CS(=O)(=O)[C@]1(S(=O)(=O)c2ccccc2)CC[C@H]2CCCC[C@@]2(Br)N1	24.8
CS(=O)(=O)[C@]1(S(=O)(=O)c2ccccc2)CC[C@@H]2CCCC[C@@]2(Br)N1	1.3
CS(=O)(=O)[C@]1(S(=O)(=O)c2ccccc2)CC[C@H]2CCCC[C@]2(Br)N1	0.0
CS(=O)(=O)[C@]1(S(=O)(=O)c2ccccc2)CC[C@@H]2CCCC[C@]2(Br)N1	9.8

**C5H6ClNO3 (±1.9 kJ/mol)**

isomer	relative enthalpy (kJ/mol)
NC(=O)C(=O)CCC(=O)Cl	0.0
NC(=O)C(=O)CC(=O)CCl	40.4